## Calculated enthalpies of homolysis (isolated molecules, 298.15 K, some bonds left out, machine-learned potential, ±1.8 kJ/mol)

### C=CC(Br)CC

bond,radicals formed,enthalpy of homolysis (kJ/mol)
C-H,[CH]=CC(Br)CC + [H],467.0
C-H,C=[C]C(Br)CC + [H],447.1
C-H,[CH2]CC(Br)C=C + [H],425.5
C-C,[CH]=C + CC[CH]Br,417.9
C-H,C=CC(Br)[CH]C + [H],399.5
C-C,[CH2]C(Br)C=C + [CH3],367.5
C-H,C=C[C](Br)CC + [H],356.6
C-C,C=C[CH]Br + [CH2]C,316.4
C-Br,C=C[CH]CC + [Br],241.5

### N#CCC1C=CC1

bond,radicals formed,enthalpy of homolysis (kJ/mol)
C-C,[C]#N + [CH2]C1C=CC1,505.0
C-H,N#CCC1[C]=CC1 + [H],468.9
C-H,N#CCC1C=[C]C1 + [H],468.9
C-H,N#C[CH]C1C=CC1 + [H],387.2
C-H,N#CCC1[CH]C=C1 + [H],381.5
C-H,N#CC[C]1C=CC1 + [H],381.0
C-C,[CH2]C#N + [CH]1C=CC1,313.1

### COCC(=O)CN

bond,radicals formed,enthalpy of homolysis (kJ/mol)
N-H,COCC(=O)C[NH] + [H],419.1
C-H,[CH2]OCC(=O)CN + [H],405.3
C-H,CO[CH]C(=O)CN + [H],355.2
C-O,[CH3] + NCC(=O)C[O],348.2
C-N,[CH2]C(=O)COC + [NH2],333.5
C-C,[CH2]OC + NC[C]=O,328.9
C-O,C[O] + [CH2]C(=O)CN,327.7
C-C,COC[C]=O + [CH2]N,323.1
C-H,COCC(=O)[CH]N + [H],314.6

### O=C(O)c1cc(S)on1

bond,radicals formed,enthalpy of homolysis (kJ/mol)
O-H,[O]C(=O)c1cc(S)on1 + [H],467.2
C-O,O=[C]c1cc(S)on1 + [OH],459.3
C-S,O=C(O)c1c[c]on1 + [SH],393.2
S-H,O=C(O)c1cc([S])on1 + [H],332.5